# Calculated bond lengths and angles (gas phase, atoms numbered as in the SMILES, hydrogens last)

## CC(=O)O/C=C/c1cccc(N)c1

bond: length (Å)
C1-C2: 1.497
C2=O3: 1.200
C2-O4: 1.361
O4-C5: 1.381
C5=C6: 1.332
C6-C7: 1.465
C7:C8: 1.397
C8:C9: 1.390
C9:C10: 1.386
C10:C11: 1.398
C11-N12: 1.397
C11:C13: 1.392
C13:C7: 1.397

angle: value (degrees)
C1-C2-O3: 126.2
C1-C2-O4: 110.0
O3-C2-O4: 123.8
C2-O4-C5: 117.1
O4-C5-C6: 118.9
C5-C6-C7: 124.7
C6-C7-C8: 118.7
C6-C7-C13: 122.2
C8-C7-C13: 119.1
C7-C8-C9: 120.0
C8-C9-C10: 120.7
C9-C10-C11: 119.9
C10-C11-N12: 120.2
C10-C11-C13: 119.3

## CC(=O)O/C=C\c1cccc(N)c1

bond: length (Å)
C1-C2: 1.497
C2=O3: 1.198
C2-O4: 1.365
O4-C5: 1.379
C5=C6: 1.336
C6-C7: 1.464
C7:C8: 1.400
C8:C9: 1.388
C9:C10: 1.387
C10:C11: 1.396
C11-N12: 1.398
C11:C13: 1.394
C13:C7: 1.399

angle: value (degrees)
C1-C2-O3: 126.3
C1-C2-O4: 110.0
O3-C2-O4: 123.8
C2-O4-C5: 116.9
O4-C5-C6: 122.2
C5-C6-C7: 130.8
C6-C7-C8: 117.3
C6-C7-C13: 123.9
C8-C7-C13: 118.8
C7-C8-C9: 120.3
C8-C9-C10: 120.6
C9-C10-C11: 119.8
C10-C11-N12: 120.3
C10-C11-C13: 119.6

## C#CC/C(=C/C=C)C(=O)[Si](C)(C)C

bond: length (Å)
C1#C2: 1.205
C2-C3: 1.458
C3-C4: 1.513
C4=C5: 1.345
C5-C6: 1.452
C6=C7: 1.339
C4-C8: 1.496
C8=O9: 1.228
C8-Si10: 1.934
Si10-C11: 1.866
Si10-C12: 1.866
Si10-C13: 1.862

angle: value (degrees)
C1-C2-C3: 179.3
C2-C3-C4: 114.7
C3-C4-C5: 123.1
C3-C4-C8: 112.9
C5-C4-C8: 123.9
C4-C5-C6: 126.1
C5-C6-C7: 122.6
C4-C8-O9: 118.3
C4-C8-Si10: 126.9
O9-C8-Si10: 114.3
C8-Si10-C11: 108.3
C8-Si10-C12: 112.9
C8-Si10-C13: 103.4
C11-Si10-C12: 112.5